Conformers, calculated (gas phase, atoms numbered as in the SMILES, hydrogens last, machine-learned potential, ±0.004 eV):

O=C(CCC(=O)c1ccccc1)OC(F)(F)F:

{"conformer": "1", "shape": "O1-C2-C3-C4 22°; C2-C3-C4-C5 67°; C3-C4-C5-O6 2°; C4-C5-C7-C8 179°; O1-C2-O13-C14 1°", "relative_energy_ev": 0.000}
{"conformer": "2", "shape": "O1-C2-C3-C4 26°; C2-C3-C4-C5 66°; C3-C4-C5-O6 -1°; C4-C5-C7-C8 -179°; O1-C2-O13-C14 -1°", "relative_energy_ev": 0.001}
{"conformer": "3", "shape": "O1-C2-C3-C4 0°; C2-C3-C4-C5 -180°; C3-C4-C5-O6 0°; C4-C5-C7-C8 -180°; O1-C2-O13-C14 0°", "relative_energy_ev": 0.027}
{"conformer": "4", "shape": "O1-C2-C3-C4 107°; C2-C3-C4-C5 178°; C3-C4-C5-O6 -2°; C4-C5-C7-C8 -1°; O1-C2-O13-C14 -1°", "relative_energy_ev": 0.076}

NCCC(=O)/C=C(\O)CCO:

{"conformer": "1", "shape": "H12-N1-C2-C3 74°; N1-C2-C3-C4 -66°; C2-C3-C4-O5 -4°; C3-C4-C6-C7 179°; C6-C7-O8-H19 -1°; hydrogen bond O8-H···O5 1.66 Å", "relative_energy_ev": 0.000}
{"conformer": "2", "shape": "H12-N1-C2-C3 57°; N1-C2-C3-C4 66°; C2-C3-C4-O5 7°; C3-C4-C6-C7 -180°; C6-C7-O8-H19 0°; hydrogen bond O8-H···O5 1.63 Å", "relative_energy_ev": 0.017}
{"conformer": "3", "shape": "H12-N1-C2-C3 73°; N1-C2-C3-C4 -67°; C2-C3-C4-O5 -4°; C3-C4-C6-C7 179°; C6-C7-O8-H19 0°; hydrogen bond O8-H···O5 1.65 Å", "relative_energy_ev": 0.033}
{"conformer": "4", "shape": "H12-N1-C2-C3 -61°; N1-C2-C3-C4 -64°; C2-C3-C4-O5 92°; C3-C4-C6-C7 178°; C6-C7-O8-H19 0°; hydrogen bond O8-H···O5 1.62 Å", "relative_energy_ev": 0.042}
{"conformer": "5", "shape": "H12-N1-C2-C3 -59°; N1-C2-C3-C4 180°; C2-C3-C4-O5 1°; C3-C4-C6-C7 180°; C6-C7-O8-H19 0°; hydrogen bond O8-H···O5 1.63 Å", "relative_energy_ev": 0.077}

COCC(=O)/C=C/CNC(C)=O:

{"conformer": "1", "shape": "C1-O2-C3-C4 179°; O2-C3-C4-O5 173°; C3-C4-C6-C7 -178°; C6-C7-C8-N9 6°; C7-C8-N9-C10 -104°", "relative_energy_ev": 0.000}
{"conformer": "2", "shape": "C1-O2-C3-C4 180°; O2-C3-C4-O5 179°; C3-C4-C6-C7 -176°; C6-C7-C8-N9 124°; C7-C8-N9-C10 124°", "relative_energy_ev": 0.021}
{"conformer": "3", "shape": "C1-O2-C3-C4 -73°; O2-C3-C4-O5 154°; C3-C4-C6-C7 176°; C6-C7-C8-N9 -125°; C7-C8-N9-C10 -113°", "relative_energy_ev": 0.023}
{"conformer": "4", "shape": "C1-O2-C3-C4 74°; O2-C3-C4-O5 -157°; C3-C4-C6-C7 -176°; C6-C7-C8-N9 126°; C7-C8-N9-C10 90°", "relative_energy_ev": 0.027}
{"conformer": "5", "shape": "C1-O2-C3-C4 -178°; O2-C3-C4-O5 133°; C3-C4-C6-C7 -6°; C6-C7-C8-N9 -123°; C7-C8-N9-C10 -82°", "relative_energy_ev": 0.045}

CC(=O)OCSCC1CC1:

{"conformer": "1", "shape": "C1-C2-O4-C5 -178°; C2-O4-C5-S6 89°; O4-C5-S6-C7 -90°; C5-S6-C7-C8 -166°; S6-C7-C8-C9 -82°", "relative_energy_ev": 0.000}
{"conformer": "2", "shape": "C1-C2-O4-C5 -179°; C2-O4-C5-S6 180°; O4-C5-S6-C7 -65°; C5-S6-C7-C8 -59°; S6-C7-C8-C9 93°", "relative_energy_ev": 0.003}
{"conformer": "3", "shape": "C1-C2-O4-C5 -178°; C2-O4-C5-S6 -177°; O4-C5-S6-C7 -65°; C5-S6-C7-C8 -59°; S6-C7-C8-C9 93°", "relative_energy_ev": 0.004}
{"conformer": "4", "shape": "C1-C2-O4-C5 179°; C2-O4-C5-S6 -96°; O4-C5-S6-C7 84°; C5-S6-C7-C8 175°; S6-C7-C8-C9 -81°", "relative_energy_ev": 0.014}

O=[N+]([O-])[C@@H](F)CO:

{"conformer": "1", "shape": "O1-N2-C4-F5 172°; N2-C4-C6-O7 -57°; C4-C6-O7-H11 -60°", "relative_energy_ev": 0.000}
{"conformer": "2", "shape": "O1-N2-C4-F5 -15°; N2-C4-C6-O7 178°; C4-C6-O7-H11 68°", "relative_energy_ev": 0.009}
{"conformer": "3", "shape": "O1-N2-C4-F5 163°; N2-C4-C6-O7 169°; C4-C6-O7-H11 146°", "relative_energy_ev": 0.086}
{"conformer": "4", "shape": "O1-N2-C4-F5 -3°; N2-C4-C6-O7 -57°; C4-C6-O7-H11 169°", "relative_energy_ev": 0.089}
{"conformer": "5", "shape": "O1-N2-C4-F5 121°; N2-C4-C6-O7 64°; C4-C6-O7-H11 -159°", "relative_energy_ev": 0.091}

CC(=O)c1ccnc(C(=O)O)n1:

{"conformer": "1", "shape": "C1-C2-C4-C5 -179°; N7-C8-C9-O10 180°; C8-C9-O11-H18 0°; hydrogen bond O11-H···N7 1.99 Å", "relative_energy_ev": 0.000}
{"conformer": "2", "shape": "C1-C2-C4-C5 -180°; N7-C8-C9-O10 0°; C8-C9-O11-H18 0°; hydrogen bond O11-H···N12 1.99 Å", "relative_energy_ev": 0.057}
{"conformer": "3", "shape": "C1-C2-C4-C5 -180°; N7-C8-C9-O10 179°; C8-C9-O11-H18 -180°", "relative_energy_ev": 0.102}
{"conformer": "4", "shape": "C1-C2-C4-C5 -180°; N7-C8-C9-O10 -1°; C8-C9-O11-H18 -180°", "relative_energy_ev": 0.114}
{"conformer": "5", "shape": "C1-C2-C4-C5 0°; N7-C8-C9-O10 0°; C8-C9-O11-H18 0°; hydrogen bond O11-H···N12 1.98 Å", "relative_energy_ev": 0.226}